One bond to hydrogen stretched or pressed: computed positions (Å) and forces (kJ/mol/Å, ±0.9); atoms in the order of the SMILES, hydrogens last

| molecule | bond | relaxed length (Å) | length (Å) | force on H, away from its neighbour (kJ/mol/Å) | energy above the relaxed shape (kJ/mol) |
| --- | --- | --- | --- | --- | --- |
| O=C(/C=C\[C@@H](O)CO)[C@H]1CO1 | C9–H19 | 1.083 | 0.996 | 370.7 | 14.7 |
| COC[C@@H](Br)Cc1ccc(OC)cc1 | C12–H27 | 1.085 | 1.192 | -261.6 | 15.6 |
| N#CCC(=O)OC(=O)CCN | C10–H17 | 1.088 | 1.307 | -379.0 | 50.7 |

O=C(/C=C\[C@@H](O)CO)[C@H]1CO1

atom x y z Fx Fy Fz
O1 1.168 1.466 -0.559 3.5 1.6 -1.2
C2 0.006 1.530 -0.189 -9.8 -5.2 3.5
C3 -0.656 0.500 0.632 4.0 -1.2 -2.4
C4 -0.222 -0.767 0.719 -2.3 -0.5 1.2
C5 0.966 -1.346 -0.009 1.1 0.4 -1.9
O6 2.189 -0.877 0.540 -0.4 0.2 0.1
C7 1.007 -2.852 0.130 1.2 -0.3 2.4
O8 1.144 -3.232 1.484 -0.7 0.6 -2.3
C9 -0.808 2.714 -0.605 -183.9 -291.0 101.4
C10 -2.150 2.503 -1.166 -0.5 -1.7 4.4
O11 -1.981 3.001 0.153 -6.1 0.8 0.7
H12 -1.542 0.811 1.167 -1.8 0.7 0.9
H13 -0.763 -1.448 1.365 0.6 0.3 -0.5
H14 0.908 -1.082 -1.071 -0.8 -0.5 1.1
H15 2.222 0.063 0.324 0.6 -0.1 0.1
H16 1.833 -3.238 -0.473 -0.1 0.1 0.0
H17 0.078 -3.291 -0.232 -0.1 -0.1 0.5
H18 1.895 -2.738 1.825 0.0 -0.3 0.0
H19 -0.274 3.503 -0.896 195.9 295.8 -107.5
H20 -2.525 3.216 -1.887 -0.2 1.0 -0.6
H21 -2.539 1.495 -1.229 -0.2 -0.5 0.2

COC[C@@H](Br)Cc1ccc(OC)cc1

atom x y z Fx Fy Fz
C1 -2.557 -1.826 -2.270 -0.3 3.6 2.8
O2 -1.169 -2.025 -2.116 0.8 1.4 -0.7
C3 -0.446 -0.867 -2.479 -1.8 -2.0 -0.1
C4 1.019 -1.166 -2.256 3.4 -1.4 -0.2
Br5 2.014 0.411 -2.848 -0.8 0.2 -0.4
C6 1.374 -1.537 -0.818 -0.4 -2.4 -1.5
C7 0.897 -0.566 0.225 0.9 2.6 0.3
C8 -0.369 -0.710 0.803 -0.8 -0.6 0.6
C9 -0.833 0.186 1.750 1.0 0.6 0.7
C10 -0.034 1.259 2.147 2.9 -2.4 -4.5
O11 -0.572 2.083 3.085 -1.5 9.9 9.1
C12 0.222 3.173 3.509 -132.6 107.8 162.2
C13 1.230 1.419 1.588 0.4 0.9 2.3
C14 1.682 0.504 0.637 -0.1 -0.8 -1.1
H15 -2.809 -1.603 -3.310 -0.5 -0.2 -2.4
H16 -3.052 -2.744 -1.968 -0.6 -1.7 0.1
H17 -2.907 -1.001 -1.642 1.0 -1.5 0.1
H18 -0.622 -0.620 -3.531 0.2 0.7 0.0
H19 -0.753 -0.012 -1.867 0.1 -0.7 -0.2
H20 1.345 -1.956 -2.929 -0.9 1.5 1.5
H21 0.915 -2.512 -0.641 0.5 0.3 0.1
H22 2.455 -1.668 -0.755 -0.4 0.8 0.5
H23 -0.994 -1.542 0.502 -0.1 0.5 -0.4
H24 -1.808 0.070 2.202 -0.7 0.5 0.5
H25 0.434 3.853 2.682 -5.6 3.8 5.1
H26 1.161 2.832 3.947 -4.8 2.6 7.7
H27 -0.419 3.742 4.338 142.0 -123.4 -181.8
H28 1.871 2.237 1.880 -0.6 -1.3 -0.5
H29 2.667 0.635 0.210 -0.3 0.4 0.5

N#CCC(=O)OC(=O)CCN

atom x y z Fx Fy Fz
N1 -1.271 -1.732 -1.396 -3.1 0.5 -0.4
C2 -0.124 -1.857 -1.339 3.7 -0.1 0.8
C3 1.330 -1.956 -1.253 -0.1 -1.6 -0.1
C4 2.037 -0.615 -1.375 1.3 1.5 -0.1
O5 3.114 -0.498 -1.863 -2.3 -0.1 0.9
O6 1.332 0.501 -0.974 0.0 1.7 -2.3
C7 0.639 0.461 0.217 3.2 -3.4 1.9
O8 0.859 -0.373 1.047 -0.1 -0.9 -1.6
C9 -0.343 1.587 0.301 12.6 -3.0 19.5
C10 -1.253 1.471 1.519 170.3 -17.1 267.2
N11 -2.138 0.318 1.532 18.3 9.5 13.8
H12 1.715 -2.591 -2.047 -0.4 0.1 0.2
H13 1.599 -2.393 -0.293 -0.2 0.2 -0.4
H14 0.232 2.516 0.313 -0.4 0.5 1.2
H15 -0.918 1.590 -0.627 -5.0 -1.1 0.8
H16 -1.861 2.374 1.576 10.9 -2.3 15.1
H17 -0.523 1.433 2.602 -210.8 14.2 -314.7
H18 -1.599 -0.536 1.547 1.3 -2.2 -0.4
H19 -2.708 0.291 0.696 0.7 4.0 -1.1